# Calculated bond strengths (gas phase, 298.15 K, some bonds left out, machine-learned potential, ±1.7 kJ/mol)

## CS(=O)C[SiH2]C(C)(C)C

bond  radicals formed                  bond dissociation enthalpy (kJ/mol)
C-H   [CH2]S(=O)C[SiH2]C(C)(C)C + [H]  423
C-H   [CH2]C(C)(C)[SiH2]CS(C)=O + [H]  415
C-H   CS(=O)[CH][SiH2]C(C)(C)C + [H]   401
Si-H  CS(=O)C[SiH]C(C)(C)C + [H]       386
C-Si  [CH2]S(C)=O + CC(C)(C)[SiH2]     373
C-C   C[C](C)[SiH2]CS(C)=O + [CH3]     342
C-Si  CS(=O)C[SiH2] + C[C](C)C         341
C-S   [CH3] + CC(C)(C)[SiH2]C[S]=O     226
C-S   C[S]=O + [CH2][SiH2]C(C)(C)C     220

## CS(=O)[SiH2]CCC(=O)O

bond  radicals formed                  bond dissociation enthalpy (kJ/mol)
O-H   CS(=O)[SiH2]CCC([O])=O + [H]     463
C-O   CS(=O)[SiH2]CC[C]=O + [OH]       461
C-H   [CH2]S(=O)[SiH2]CCC(=O)O + [H]   407
C-H   CS(=O)[SiH2][CH]CC(=O)O + [H]    396
C-H   CS(=O)[SiH2]C[CH]C(=O)O + [H]    387
C-C   [CH2]C[SiH2]S(C)=O + O=[C]O      385
Si-H  CS(=O)[SiH]CCC(=O)O + [H]        379
C-Si  CS(=O)[SiH2] + [CH2]CC(=O)O      367
C-C   [CH2][SiH2]S(C)=O + [CH2]C(=O)O  354
S-Si  C[S]=O + O=C(O)CC[SiH2]          225
C-S   [CH3] + O=[S][SiH2]CCC(=O)O      217

## CS[SiH2]CNC(C)=O

bond  radicals formed             bond dissociation enthalpy (kJ/mol)
N-H   CS[SiH2]C[N]C(C)=O + [H]    427
C-H   [CH2]C(=O)NC[SiH2]SC + [H]  413
C-H   [CH2]S[SiH2]CNC(C)=O + [H]  403
C-N   CS[SiH2]C[NH] + C[C]=O      395
C-N   [CH2][SiH2]SC + CC([NH])=O  386
Si-H  CS[SiH]CNC(C)=O + [H]       377
C-C   CS[SiH2]CN[C]=O + [CH3]     374
S-Si  C[S] + CC(=O)NC[SiH2]       371
C-H   CS[SiH2][CH]NC(C)=O + [H]   366
C-Si  CS[SiH2] + [CH2]NC(C)=O     329
C-S   [CH3] + CC(=O)NC[SiH2][S]   313

## CS[SiH2]C[SiH3]

bond  radicals formed            bond dissociation enthalpy (kJ/mol)
C-H   CS[SiH2][CH][SiH3] + [H]   413
C-H   [CH2]S[SiH2]C[SiH3] + [H]  399
Si-H  CS[SiH2]C[SiH2] + [H]      385
Si-H  CS[SiH]C[SiH3] + [H]       376
C-Si  [CH2][SiH2]SC + [SiH3]     369
C-Si  CS[SiH2] + [CH2][SiH3]     368
S-Si  C[S] + [SiH2]C[SiH3]       361
C-S   [CH3] + [SiH3]C[SiH2][S]   309

## C[SiH2]B(O)O

bond  radicals formed         bond dissociation enthalpy (kJ/mol)
B-O   C[SiH2][B]O + [OH]      613
C-H   [CH2][SiH2]B(O)O + [H]  421
Si-H  C[SiH]B(O)O + [H]       371
B-Si  C[SiH2] + O[B]O         363
C-Si  [CH3] + OB(O)[SiH2]     354

## C[SiH2]Br

bond   radicals formed      bond dissociation enthalpy (kJ/mol)
C-H    [CH2][SiH2]Br + [H]  426
Br-Si  C[SiH2] + [Br]       403
Si-H   C[SiH]Br + [H]       385
C-Si   [CH3] + [SiH2]Br     380

## C[SiH2]C#N

bond  radicals formed       bond dissociation enthalpy (kJ/mol)
C-Si  C[SiH2] + [C]#N       518
C-H   [CH2][SiH2]C#N + [H]  428
Si-H  C[SiH]C#N + [H]       388
C-Si  [CH3] + N#C[SiH2]     381

## C[SiH2]C(=O)O

bond  radicals formed          bond dissociation enthalpy (kJ/mol)
C-O   C[SiH2][C]=O + [OH]      430
C-H   [CH2][SiH2]C(=O)O + [H]  426
O-H   C[SiH2]C([O])=O + [H]    388
Si-H  C[SiH]C(=O)O + [H]       383
C-Si  [CH3] + O=C(O)[SiH2]     376
C-Si  C[SiH2] + O=[C]O         351